**Tautomeric equilibria (computed, isolated molecules, 298.15 K, ±2 kJ/mol)**

tautomer A	tautomer B	ΔH (A to B) (kJ/mol)	ΔG (A to B) (kJ/mol)	B at equilibrium (%)
CC#CC1=C(O)C(C#CC)CC1	CC#CC1CCC(C#CC)C1=O	-13	-13	>99
CC#CC1CCC(C(=N)O)C1=O	CC#CC1CCC(C(N)=O)C1=O	-57	-59	>99
CC#CC1=C(O)C(C(N)=O)CC1	CC#CC1CCC(C(N)=O)C1=O	-18	-17	>99
CC#CC1=C(O)C(C(=N)O)CC1	CC#CC1CCC(C(N)=O)C1=O	-72	-71	>99
CC#CC1CCC(C(=N)O)=C1O	CC#CC1CCC(C(N)=O)C1=O	-66	-68	>99
CC#CC1=C(O)C(CC(=O)O)CC1	CC#CC1CCC(CC(=O)O)C1=O	-17	-14	>99
CC#CC1=C(O)C(C=C(O)O)CC1	CC#CC1CCC(CC(=O)O)C1=O	-118	-117	>99
CC#CC1CCC(C=C(O)O)C1=O	CC#CC1CCC(CC(=O)O)C1=O	-92	-94	>99
CC#CC1CCC(C=C(O)O)=C1O	CC#CC1CCC(CC(=O)O)C1=O	-114	-114	>99
CC(O)=CC1=C(O)C(Br)CC1	CC(=O)CC1CCC(Br)C1=O	-50	-51	>99
CC(=O)CC1=C(O)C(Br)CC1	CC(=O)CC1CCC(Br)C1=O	-26	-25	>99
CC(=O)CC1CCC(Br)=C1O	CC(=O)CC1CCC(Br)C1=O	-37	-37	>99
C=C(O)CC1CCC(Br)C1=O	CC(=O)CC1CCC(Br)C1=O	-48	-53	>99